## Effects of one substituent, calculated (isolated molecules, 298.15 K, ±2 kJ/mol)

### Bond dissociation enthalpy

substituent,molecule,product,bond dissociation enthalpy (kJ/mol)
dimethylamino,Cc1c[nH]c2cc(N(C)C)ccc12,Cc1c[nH]c2cc(N(C)C)[c]cc12 + [H],465
acetyl,CC(=O)c1ccc2c(C)c[nH]c2c1,CC(=O)c1[c]cc2c(C)c[nH]c2c1 + [H],469
isopropyl,Cc1c[nH]c2cc(C(C)C)ccc12,Cc1c[nH]c2cc(C(C)C)[c]cc12 + [H],470
phenyl,Cc1c[nH]c2cc(-c3ccccc3)ccc12,Cc1c[nH]c2cc(-c3ccccc3)[c]cc12 + [H],472
amino,Cc1c[nH]c2cc(N)ccc12,Cc1c[nH]c2cc(N)[c]cc12 + [H],475
hydroxy,Cc1c[nH]c2cc(O)ccc12,Cc1c[nH]c2cc(O)[c]cc12 + [H],475
trifluoromethyl,Cc1c[nH]c2cc(C(F)(F)F)ccc12,Cc1c[nH]c2cc(C(F)(F)F)[c]cc12 + [H],479
methylsulfonyl,Cc1c[nH]c2cc(S(C)(=O)=O)ccc12,Cc1c[nH]c2cc(S(C)(=O)=O)[c]cc12 + [H],480
acetoxy,CC(=O)Oc1ccc2c(C)c[nH]c2c1,CC(=O)Oc1[c]cc2c(C)c[nH]c2c1 + [H],480
chloro,Cc1c[nH]c2cc(Cl)ccc12,Cc1c[nH]c2cc(Cl)[c]cc12 + [H],480
cyano,Cc1c[nH]c2cc(C#N)ccc12,Cc1c[nH]c2cc(C#N)[c]cc12 + [H],480
fluoro,Cc1c[nH]c2cc(F)ccc12,Cc1c[nH]c2cc(F)[c]cc12 + [H],483

### Deprotonation enthalpy

substituent,molecule,product,deprotonation enthalpy (kJ/mol)
nitro,NC(S)C(=O)OC[N+](=O)[O-],NC(S)C(=O)O[CH-][N+](=O)[O-],1442
formyl,NC(S)C(=O)OCC=O,NC(S)C(=O)O[CH-]C=O,1472
acetyl,CC(=O)COC(=O)C(N)S,CC(=O)[CH-]OC(=O)C(N)S,1474
methylsulfonyl,CS(=O)(=O)COC(=O)C(N)S,CS(=O)(=O)[CH-]OC(=O)C(N)S,1494
carboxy,NC(S)C(=O)OCC(=O)O,NC(S)C(=O)O[CH-]C(=O)O,1502
cyano,N#CCOC(=O)C(N)S,N#C[CH-]OC(=O)C(N)S,1503
methoxycarbonyl,COC(=O)COC(=O)C(N)S,COC(=O)[CH-]OC(=O)C(N)S,1510
carbamoyl,NC(=O)COC(=O)C(N)S,NC(=O)[CH-]OC(=O)C(N)S,1533

### Proton affinity

substituent,molecule,product,proton affinity (kJ/mol)
nitro,C=CCC(N)[N+](=O)[O-],C=CCC([NH3+])[N+](=O)[O-],850
cyano,C=CCC(N)C#N,C=CCC([NH3+])C#N,858
cyanomethyl,C=CCC(N)CC#N,C=CCC([NH3+])CC#N,900
difluoromethyl,C=CCC(N)C(F)F,C=CCC([NH3+])C(F)F,901
chloromethyl,C=CCC(N)CCl,C=CCC([NH3+])CCl,921
H,C=CCCN,C=CCC[NH3+],926
silyl,C=CCC(N)[SiH3],C=CCC([NH3+])[SiH3],928
methyl,C=CCC(C)N,C=CCC(C)[NH3+],937
acetyl,C=CCC(N)C(C)=O,C=CCC([NH3+])C(C)=O,937
hydroxymethyl,C=CCC(N)CO,C=CCC([NH3+])CO,946
carboxymethyl,C=CCC(N)CC(=O)O,C=CCC([NH3+])CC(=O)O,949
benzyl,C=CCC(N)Cc1ccccc1,C=CCC([NH3+])Cc1ccccc1,952